Proton affinities, calculated (isolated molecules, 298.15 K, ±0.5 kcal/mol):

C#CC(O)C(=O)OCO:

ion formed,atom,proton affinity (kcal/mol)
C#CC(O)C(=[OH+])OCO,O,196.9
C#CC(O)C(=O)OC[OH2+],O,180.8
C#CC(O)C(=O)[OH+]CO,O,179.7

COC1CCC(C)C1:

ion formed,atom,proton affinity (kcal/mol)
C[OH+]C1CCC(C)C1,O,199.4

C=C(C)COOC:

ion formed,atom,proton affinity (kcal/mol)
C=C(C)CO[OH+]C,O,188.3
C=C(C)C[OH+]OC,O,187.5

C=C(O)Cc1cccs1:

ion formed,atom,proton affinity (kcal/mol)
C=C([OH2+])Cc1cccs1,O,186.4

ONc1nnoc1Br:

ion formed,atom,proton affinity (kcal/mol)
ONc1[nH+]noc1Br,N,194.4
O[NH2+]c1nnoc1Br,N,189.3
ONc1n[nH+]oc1Br,N,186.7